Conformers, computed (gas phase, atoms numbered as in the SMILES, hydrogens last, ±0.1 kcal/mol)

CC#C[C@H](Cc1ccc(OC)cc1)C(=O)O:

{"conformer": "1", "shape": "C3-C4-C5-C6 172°; C4-C5-C6-C7 97°; C8-C9-O10-C11 0°; C3-C4-C14-O15 88°; C4-C14-O16-H30 178°", "relative_energy_kcal_per_mol": 0.00}
{"conformer": "2", "shape": "C3-C4-C5-C6 173°; C4-C5-C6-C7 -82°; C8-C9-O10-C11 1°; C3-C4-C14-O15 86°; C4-C14-O16-H30 178°", "relative_energy_kcal_per_mol": 0.14}
{"conformer": "3", "shape": "C3-C4-C5-C6 -60°; C4-C5-C6-C7 -85°; C8-C9-O10-C11 0°; C3-C4-C14-O15 -177°; C4-C14-O16-H30 1°", "relative_energy_kcal_per_mol": 0.45}
{"conformer": "4", "shape": "C3-C4-C5-C6 178°; C4-C5-C6-C7 100°; C8-C9-O10-C11 0°; C3-C4-C14-O15 -111°; C4-C14-O16-H30 -179°", "relative_energy_kcal_per_mol": 0.77}
{"conformer": "5", "shape": "C3-C4-C5-C6 -64°; C4-C5-C6-C7 -91°; C8-C9-O10-C11 -179°; C3-C4-C14-O15 176°; C4-C14-O16-H30 -179°", "relative_energy_kcal_per_mol": 0.89}

c1ccc(-c2c[nH]c(C3CC3)n2)cc1:

{"conformer": "1", "shape": "C3-C4-C5-C6 -4°; N7-C8-C9-C10 -146°", "relative_energy_kcal_per_mol": 0.00}
{"conformer": "2", "shape": "C3-C4-C5-C6 14°; N7-C8-C9-C10 154°", "relative_energy_kcal_per_mol": 0.07}
{"conformer": "3", "shape": "C3-C4-C5-C6 0°; N7-C8-C9-C10 36°", "relative_energy_kcal_per_mol": 1.66}

CNC(=O)c1cccc(CN)c1:

{"conformer": "1", "shape": "C1-N2-C3-O4 3°; N2-C3-C5-C6 163°; C8-C9-C10-N11 -139°; C9-C10-N11-H22 -175°", "relative_energy_kcal_per_mol": 0.00}
{"conformer": "2", "shape": "C1-N2-C3-O4 4°; N2-C3-C5-C6 -22°; C8-C9-C10-N11 -41°; C9-C10-N11-H22 -67°", "relative_energy_kcal_per_mol": 0.24}
{"conformer": "3", "shape": "C1-N2-C3-O4 -5°; N2-C3-C5-C6 21°; C8-C9-C10-N11 -42°; C9-C10-N11-H22 176°", "relative_energy_kcal_per_mol": 0.31}
{"conformer": "4", "shape": "C1-N2-C3-O4 4°; N2-C3-C5-C6 -22°; C8-C9-C10-N11 -92°; C9-C10-N11-H22 57°", "relative_energy_kcal_per_mol": 0.44}
{"conformer": "5", "shape": "C1-N2-C3-O4 -5°; N2-C3-C5-C6 -158°; C8-C9-C10-N11 -88°; C9-C10-N11-H22 58°", "relative_energy_kcal_per_mol": 0.65}

O=S(=O)(Nc1ccc2cncnc2n1)c1ccnnc1:

{"conformer": "1", "shape": "O1-S2-N4-C5 48°; S2-N4-C5-C6 -169°; O1-S2-C15-C16 -23°", "relative_energy_kcal_per_mol": 0.00}
{"conformer": "2", "shape": "O1-S2-N4-C5 172°; S2-N4-C5-C6 45°; O1-S2-C15-C16 -25°", "relative_energy_kcal_per_mol": 0.01}
{"conformer": "3", "shape": "O1-S2-N4-C5 -170°; S2-N4-C5-C6 -41°; O1-S2-C15-C16 30°", "relative_energy_kcal_per_mol": 0.05}
{"conformer": "4", "shape": "O1-S2-N4-C5 -172°; S2-N4-C5-C6 -44°; O1-S2-C15-C16 -153°", "relative_energy_kcal_per_mol": 0.35}
{"conformer": "5", "shape": "O1-S2-N4-C5 -174°; S2-N4-C5-C6 163°; O1-S2-C15-C16 -18°", "relative_energy_kcal_per_mol": 1.23}

Sc1cnccc1C1CC1:

{"conformer": "1", "shape": "H11-S1-C2-C3 7°; C6-C7-C8-C9 102°", "relative_energy_kcal_per_mol": 0.00}
{"conformer": "2", "shape": "H11-S1-C2-C3 -150°; C6-C7-C8-C9 25°", "relative_energy_kcal_per_mol": 0.34}
{"conformer": "3", "shape": "H11-S1-C2-C3 -1°; C6-C7-C8-C9 143°", "relative_energy_kcal_per_mol": 2.89}

CC(=O)N[C@H]1CCC=C1F:

{"conformer": "1", "shape": "C1-C2-N4-C5 174°; C2-N4-C5-C6 76°", "relative_energy_kcal_per_mol": 0.00}
{"conformer": "2", "shape": "C1-C2-N4-C5 177°; C2-N4-C5-C6 81°", "relative_energy_kcal_per_mol": 0.02}
{"conformer": "3", "shape": "C1-C2-N4-C5 -173°; C2-N4-C5-C6 -53°", "relative_energy_kcal_per_mol": 0.62}
{"conformer": "4", "shape": "C1-C2-N4-C5 -14°; C2-N4-C5-C6 158°", "relative_energy_kcal_per_mol": 2.29}
{"conformer": "5", "shape": "C1-C2-N4-C5 10°; C2-N4-C5-C6 85°", "relative_energy_kcal_per_mol": 2.87}